# Calculated bonds broken and formed (gas phase, 298.15 K, bond dissociation enthalpies in kJ/mol, machine-learned potential, ±3 kJ/mol)

N#Cc1cc(F)cc(C(=O)O)c1 + hydrogen bromide, Br -> O=C(O)Br + N#Cc1cccc(F)c1; broken C-C in N#Cc1cc(F)cc(C(=O)O)c1 443.8, Br-H in hydrogen bromide, Br 364.7; formed C-Br in O=C(O)Br 287.7, C-H in N#Cc1cccc(F)c1 476.0; ΔH 808.5 - 763.7 = 44.8 kJ/mol

NC(=O)c1cc(N)cc(C2CC2)c1 + chloromethane, CCl -> methane, C + NC(=O)c1cc(N)c(Cl)c(C2CC2)c1; broken H-C in NC(=O)c1cc(N)cc(C2CC2)c1 472.4, C-Cl in chloromethane, CCl 349.7; formed H-C in methane, C 438.0, C-Cl in NC(=O)c1cc(N)c(Cl)c(C2CC2)c1 409.2; ΔH 822.1 - 847.2 = -25.1 kJ/mol

NCc1cc(C(=O)O)cc([N+](=O)[O-])c1 + hydrogen sulfide, S -> O=C(O)S + NCc1cccc([N+](=O)[O-])c1; broken C-C in NCc1cc(C(=O)O)cc([N+](=O)[O-])c1 446.0, S-H in hydrogen sulfide, S 380.5; formed C-S in O=C(O)S 326.6, C-H in NCc1cccc([N+](=O)[O-])c1 474.2; ΔH 826.5 - 800.8 = 25.7 kJ/mol

NCc1cc(C(N)=O)cc(-c2ccccc2)c1 + hydrogen, [H][H] -> benzene, c1ccccc1 + NCc1cccc(C(N)=O)c1; broken C-C in NCc1cc(C(N)=O)cc(-c2ccccc2)c1 494.8, H-H in hydrogen, [H][H] 435.4; formed C-H in benzene, c1ccccc1 471.0, C-H in NCc1cccc(C(N)=O)c1 471.7; ΔH 930.2 - 942.7 = -12.5 kJ/mol

NCc1cc(Cl)cc(Br)c1 + ammonia, N -> Nc1cc(Cl)cc(Br)c1 + methylamine, CN; broken C-C in NCc1cc(Cl)cc(Br)c1 401.6, N-H in ammonia, N 448.6; formed C-N in Nc1cc(Cl)cc(Br)c1 439.3, C-H in methylamine, CN 387.8; ΔH 850.2 - 827.1 = 23.1 kJ/mol